Computed heats of reaction (isolated molecules, 298.15 K, ±2 kJ/mol):

| reaction | type | heat of reaction (kJ/mol) |
| --- | --- | --- |
| C#CCC=CCC=C + O -> C#CCCC(O)CC=C | addition of water to the C=C bond | -53 |
| C#CCC=CCC=C + [H][H] -> C=CCC=CCC=C | hydrogenation of the C#C bond to C=C | -169 |
| C#CCC=CCC=C + [H][H] -> C#CCCCCC=C | hydrogenation of the C=C bond | -122 |
| C#CCC=CCC=C + BrBr -> C#CCC=CCC(Br)CBr | addition of bromine to the C=C bond | -126 |
| C#CCC=CCC=C + C=CC=C -> C#CCC=CCC1CC=CCC1 | Diels-Alder reaction with 1,3-butadiene | -168 |
| C#CCC=CCC=C + [H][H] -> C#CCC=CCCC | hydrogenation of the C=C bond | -127 |
| C#CCC=CCC=C + ClCl -> C#CCC=CC(Cl)C=C + Cl | chlorination of a saturated carbon | -124 |
| C#CCC=CCC=C + Br -> C#CCC=CCC(C)Br | addition of hydrogen bromide to the C=C bond | -83 |
| C#CCC=CCCC + O -> C#CCCC(O)CCC | addition of water to the C=C bond | -47 |
| C#CCC=CCCC + BrBr -> C#CCC(Br)C(Br)CCC | addition of bromine to the C=C bond | -124 |
| C#CCC=CCCC + ClCl -> C#CCC=CC(Cl)CC + Cl | chlorination of a saturated carbon | -130 |
| C#CCC=CCCC + ClCl -> C#CCC=CCCCCl + Cl | chlorination of a saturated carbon | -121 |
| C#CCC=CCCC + C -> C#CCC=CC + CCC | exchange of groups with methane | 11 |
| C#CCC=CCCC + O -> C#CCC(O)CCCC | addition of water to the C=C bond | -47 |
| C#CCC=CCCC + Br -> C#CCC(Br)CCCC | addition of hydrogen bromide to the C=C bond | -73 |
| C#CCC=CCCC + Cl -> C#CCC(Cl)CCCC | addition of hydrogen chloride to the C=C bond | -67 |
| C#CCC=CCCN + Cl -> C#CCCC(Cl)CCN | addition of hydrogen chloride to the C=C bond | -69 |
| C#CCC=CCCN + C -> C#CCC=C + CCCN | exchange of groups with methane | 24 |
| C#CCC=CCCN + [H][H] -> C=CCC=CCCN | hydrogenation of the C#C bond to C=C | -168 |
| C#CCC=CCCN + O -> C#CCC(O)CCCN | addition of water to the C=C bond | -54 |
| C#CCC=CCCN + Br -> C#CCC(Br)CCCN | addition of hydrogen bromide to the C=C bond | -70 |
| C#CCC=CCCN + BrBr -> C#CCC(Br)C(Br)CCN | addition of bromine to the C=C bond | -123 |
| C#CCC=CCCN + Br -> C#CCCC(Br)CCN | addition of hydrogen bromide to the C=C bond | -76 |
| C#CCC=CCCN + C -> C#CCC + C=CCCN | exchange of groups with methane | 19 |
| C#CCC=CCc1ccc(Cl)cc1 + Br -> C#CCC(Br)CCc1ccc(Cl)cc1 | addition of hydrogen bromide to the C=C bond | -78 |
| C#CCC=CCc1ccc(Cl)cc1 + O -> C#CCC(O)CCc1ccc(Cl)cc1 | addition of water to the C=C bond | -54 |
| C#CCC=CCc1ccc(Cl)cc1 + [H][H] -> C=CCC=CCc1ccc(Cl)cc1 | hydrogenation of the C#C bond to C=C | -168 |
| C#CCC=CCc1ccc(Cl)cc1 + O -> C#CCCC(O)Cc1ccc(Cl)cc1 | addition of water to the C=C bond | -53 |
| C#CCC=CCc1ccc(Cl)cc1 + ClCl -> C#CC(Cl)C=CCc1ccc(Cl)cc1 + Cl | chlorination of a saturated carbon | -109 |
| C#CCC=CCc1ccc(Cl)cc1 + ClCl -> C#CCC=CCc1ccc(Cl)cc1Cl + Cl | chlorination of the aromatic ring | -122 |
| C#CCC=CCc1ccc(Cl)cc1 + ClCl -> C#CCC=CC(Cl)c1ccc(Cl)cc1 + Cl | chlorination of a saturated carbon | -119 |
| C#CCC=CCc1ccc(Cl)cc1 + Cl -> C#CCC(Cl)CCc1ccc(Cl)cc1 | addition of hydrogen chloride to the C=C bond | -70 |